Conformers of c1ccc(CC[C@H]2CS[C@H]3CCCC[C@H]3C2)cc1 (computed, isolated molecules, atoms numbered as in the SMILES, hydrogens last, from a machine-learned potential, ±0.1 kcal/mol)

conformer: shape | energy above the lowest (kcal/mol)
1: C3-C4-C5-C6 71°; C4-C5-C6-C7 59°; C5-C6-C7-C8 66°; C6 on C7 equatorial; C11 on C10 axial; C14 on C15 equatorial; S9 on C10 equatorial; C16 on C15 axial | 0.00
2: C3-C4-C5-C6 -66°; C4-C5-C6-C7 -55°; C5-C6-C7-C8 175°; C6 on C7 equatorial; C11 on C10 axial; C14 on C15 equatorial; S9 on C10 equatorial; C16 on C15 axial | 0.07
3: C3-C4-C5-C6 -89°; C4-C5-C6-C7 173°; C5-C6-C7-C8 63°; C6 on C7 equatorial; C11 on C10 axial; C14 on C15 equatorial; S9 on C10 equatorial; C16 on C15 axial | 0.41
4: C3-C4-C5-C6 -163°; C4-C5-C6-C7 174°; C5-C6-C7-C8 -66°; C6 on C7 equatorial; C11 on C10 axial; C14 on C15 equatorial; S9 on C10 equatorial; C16 on C15 axial | 2.49
5: C3-C4-C5-C6 93°; C4-C5-C6-C7 179°; C5-C6-C7-C8 59° | 7.88